Conformers, computed (gas phase, atoms numbered as in the SMILES, hydrogens last, from a machine-learned potential, ±0.4 kJ/mol):

**O=C(Nc1ncn[nH]1)C1CCSCC1**

conformer	shape	relative energy (kJ/mol)
1	O1-C2-N3-C4 -2°; C2-N3-C4-N5 -178°; O1-C2-C9-C10 122°; C2 on C9 axial; hydrogen bond N8-H···O1 2.12 Å	0.0
2	O1-C2-N3-C4 0°; C2-N3-C4-N5 -179°; O1-C2-C9-C10 11°; C2 on C9 axial; hydrogen bond N8-H···O1 2.12 Å	0.0
3	O1-C2-N3-C4 2°; C2-N3-C4-N5 176°; O1-C2-C9-C10 138°; hydrogen bond N8-H···O1 2.10 Å	13.6
4	O1-C2-N3-C4 0°; C2-N3-C4-N5 -180°; O1-C2-C9-C10 -101°; hydrogen bond N8-H···O1 2.12 Å	15.1
5	O1-C2-N3-C4 1°; C2-N3-C4-N5 179°; O1-C2-C9-C10 -74°; hydrogen bond N8-H···O1 2.11 Å	15.2

**CN(C)[C@H]1[C@H](Cc2cccnc2)C[C@@H]1C(=O)O**

conformer	shape	relative energy (kJ/mol)
1	C1-N2-C4-C5 65°; C4-C5-C6-C7 -170°; C5-C6-C7-C8 95°; C13-C14-C15-O16 -42°; C14-C15-O17-H35 179°	0.0
2	C1-N2-C4-C5 -175°; C4-C5-C6-C7 74°; C5-C6-C7-C8 -85°; C13-C14-C15-O16 -43°; C14-C15-O17-H35 179°	2.3
3	C1-N2-C4-C5 -60°; C4-C5-C6-C7 -175°; C5-C6-C7-C8 -84°; C13-C14-C15-O16 -41°; C14-C15-O17-H35 178°	2.4
4	C1-N2-C4-C5 66°; C4-C5-C6-C7 -50°; C5-C6-C7-C8 -86°; C13-C14-C15-O16 -41°; C14-C15-O17-H35 179°	3.0

**CN(C)[C@H]1[C@@H](Cc2cccnc2)C[C@@H]1C(=O)O**

conformer	shape	relative energy (kJ/mol)
1	C1-N2-C4-C5 -165°; C4-C5-C6-C7 170°; C5-C6-C7-C8 74°; C13-C14-C15-O16 -58°; C14-C15-O17-H35 -179°	0.0
2	C1-N2-C4-C5 -161°; C4-C5-C6-C7 -83°; C5-C6-C7-C8 -66°; C13-C14-C15-O16 -52°; C14-C15-O17-H35 -180°	0.1
3	C1-N2-C4-C5 73°; C4-C5-C6-C7 170°; C5-C6-C7-C8 -103°; C13-C14-C15-O16 -65°; C14-C15-O17-H35 -178°	0.8
4	C1-N2-C4-C5 -164°; C4-C5-C6-C7 63°; C5-C6-C7-C8 -92°; C13-C14-C15-O16 -52°; C14-C15-O17-H35 -179°	3.1

**cyclopropylcyclopropane, C1CC1C1CC1**

conformer	shape	relative energy (kJ/mol)
1	C2-C3-C4-C5 -57°	0.0
2	C2-C3-C4-C5 -180°	1.9